Bonds broken and formed, computed (isolated molecules, 298.15 K, bond dissociation enthalpies in kJ/mol, from a machine-learned potential, ±1.7 kJ/mol):

NCCF + hydrogen bromide (Br) -> NC(Br)CF + hydrogen ([H][H])
Broken: C-H in NCCF 381, Br-H in hydrogen bromide (Br) 365
Formed: C-Br in NC(Br)CF 274, H-H in hydrogen ([H][H]) 435
ΔH = 746 - 709 = 37 kJ/mol